# Conformers (calculated, isolated molecules, atoms numbered as in the SMILES, hydrogens last, machine-learned potential, ±0.4 kJ/mol)

## C/C(=C/[C@@H]1C[C@H](N)CC[C@@H]1O[C@]12C[C@H]1S[C@@H](C(F)F)O2)C(F)(F)F

conformer: shape, energy above the lowest (kJ/mol)
1: C2-C3-C4-C5 -134°; C5-C6-N7-H33 179°; C9-C10-O11-C12 104°; C10-O11-C12-C13 145°; S15-C16-C17-F18 -63°; C3 on C4 equatorial; N7 on C6 equatorial; O11 on C10 axial, 0.00
2: C2-C3-C4-C5 -118°; C5-C6-N7-H33 58°; C9-C10-O11-C12 105°; C10-O11-C12-C13 146°; S15-C16-C17-F18 -175°; C3 on C4 axial; N7 on C6 axial; O11 on C10 equatorial, 5.50
3: C2-C3-C4-C5 -98°; C5-C6-N7-H33 56°; C9-C10-O11-C12 134°; C10-O11-C12-C13 148°; S15-C16-C17-F18 -63°; C3 on C4 axial; N7 on C6 axial; O11 on C10 equatorial, 8.72
4: C2-C3-C4-C5 -146°; C5-C6-N7-H33 154°; C9-C10-O11-C12 107°; C10-O11-C12-C13 149°; S15-C16-C17-F18 -64°; C3 on C4 axial; N7 on C6 axial; O11 on C10 equatorial, 21.89
5: C2-C3-C4-C5 -81°; C5-C6-N7-H33 -68°; C9-C10-O11-C12 -81°; C10-O11-C12-C13 -90°; S15-C16-C17-F18 -178°; C3 on C4 axial; N7 on C6 axial; O11 on C10 equatorial, 28.42

## C/C(=C/[C@@H]1C[C@H](N)CC[C@H]1O[C@@]12C[C@@H]1S[C@@H](C(F)F)O2)C(F)(F)F

1: C2-C3-C4-C5 -137°; C5-C6-N7-H33 -65°; C9-C10-O11-C12 -107°; C10-O11-C12-C13 -149°; S15-C16-C17-F18 -58°; C3 on C4 equatorial; N7 on C6 equatorial; O11 on C10 equatorial, 0.00
2: C2-C3-C4-C5 -139°; C5-C6-N7-H33 178°; C9-C10-O11-C12 -102°; C10-O11-C12-C13 -147°; S15-C16-C17-F18 66°; C3 on C4 equatorial; N7 on C6 equatorial; O11 on C10 equatorial, 3.52
3: C2-C3-C4-C5 -89°; C5-C6-N7-H33 -60°; C9-C10-O11-C12 56°; C10-O11-C12-C13 78°; S15-C16-C17-F18 177°; C3 on C4 equatorial; N7 on C6 equatorial; O11 on C10 equatorial, 4.10
4: C2-C3-C4-C5 52°; C5-C6-N7-H33 -179°; C9-C10-O11-C12 -113°; C10-O11-C12-C13 67°; S15-C16-C17-F18 179°; C3 on C4 equatorial; N7 on C6 equatorial; O11 on C10 equatorial, 14.02
5: C2-C3-C4-C5 50°; C5-C6-N7-H33 -179°; C9-C10-O11-C12 -82°; C10-O11-C12-C13 91°; S15-C16-C17-F18 -69°; C3 on C4 equatorial; N7 on C6 equatorial; O11 on C10 equatorial, 16.51